Geometry and vibrations of CC[C@H]1CSCC[C@@H]1C(=O)CN1CCC[C@H]2CCCC[C@@H]2NC1, C19H34N2OS, calculated (isolated molecules, Å, at the energy minimum)

57
CC[C@H]1CSCC[C@@H]1C(=O)CN1CCC[C@H]2CCCC[C@@H]2NC1 C19H34N2OS
H 2.1681 0.9773 -3.3131
C 1.5560 1.2393 0.8486
C -3.5259 0.0913 0.2102
C 0.1708 2.5367 -0.9000
C -1.5062 -1.3460 -0.3838
H -0.5492 2.9991 3.6798
N 2.6367 0.9928 -0.1124
H 2.3566 -1.1073 -0.3324
H 1.9028 -1.7180 -2.9092
C 2.4511 -0.1892 -0.9255
H 2.8562 2.1266 2.2990
H -0.5730 1.7372 -0.9738
C 2.1179 1.3172 2.2644
C 1.1582 2.4350 -2.0693
H 0.4078 0.8877 -3.3278
H -2.5420 -3.9811 -0.8964
H -1.3804 -0.7016 1.6835
C 0.7875 2.5187 0.5007
H -0.3816 3.4758 -0.9857
H 0.3448 0.7256 3.3204
H -3.5567 -2.0067 -0.2427
H 0.8253 3.0874 -2.8801
O 1.2568 -3.2422 -1.0175
H 1.5140 3.3405 0.5527
H -0.0008 -1.6475 1.1430
C -1.4615 -3.9002 -0.7688
S -1.8271 -3.0139 1.8339
C 0.9957 -1.3343 -2.4196
H -3.2036 -0.9809 -1.6231
C -1.1159 -4.2116 0.6817
H 0.8480 0.4030 0.8061
H 0.9257 3.7059 3.0405
H -1.5256 -5.1802 0.9643
H -3.4820 -0.0693 1.2870
H -1.4693 -2.3644 -2.2542
H 3.3380 -0.3000 -1.5703
H -0.8332 3.6919 1.3007
C -3.0077 -1.1181 -0.5564
N 1.2410 -0.0749 -1.7210
C 1.2711 1.0348 -2.6762
H -1.0372 1.9602 1.4887
H 2.6468 0.3872 2.4890
H -1.0010 -4.6600 -1.4039
C -1.0869 -1.5537 1.0716
H -0.9893 -0.4458 -0.7293
H -0.0380 -4.2403 0.8236
H -2.9427 0.9843 -0.0224
H 1.4726 1.6501 4.2964
H -4.5650 0.2941 -0.0452
H 2.1343 2.7911 -1.7525
C -0.3003 2.7705 1.5461
C 1.0325 1.5768 3.3011
H 0.2452 -1.1498 -3.1880
C -1.0198 -2.5197 -1.2671
C 0.4815 -2.4403 -1.4966
C 0.2573 2.8431 2.9617
H 3.5213 0.9161 0.3703

Frequencies (harmonic, cm-1): 16, 32, 39, 54, 69, 81, 91, 118, 130, 150, 165, 190, 195, 209, 245, 258, 281, 286, 299, 303, 310, 311, 336, 348, 359, 370, 399, 404, 421, 448, 459, 476, 485, 513, 542, 562, 607, 666, 686, 708, 729, 752, 761, 778, 805, 824, 838, 853, 864, 866, 867, 896, 912, 921, 940, 957, 964, 974, 984, 1007, 1017, 1029, 1036, 1045, 1068, 1073, 1075, 1088, 1098, 1100, 1110, 1116, 1130, 1142, 1146, 1155, 1159, 1172, 1182, 1198, 1201, 1209, 1218, 1242, 1250, 1270, 1272, 1280, 1285, 1294, 1302, 1304, 1310, 1316, 1319, 1333, 1341, 1342, 1364, 1369, 1372, 1374, 1377, 1380, 1389, 1392, 1394, 1397, 1401, 1411, 1412, 1415, 1429, 1447, 1466, 1476, 1478, 1481, 1484, 1489, 1490, 1491, 1493, 1494, 1495, 1505, 1507, 1509, 1517, 1528, 1753, 2932, 2939, 2960, 2983, 2999, 2999, 3001, 3009, 3015, 3017, 3018, 3022, 3028, 3031, 3033, 3034, 3039, 3040, 3053, 3056, 3057, 3064, 3069, 3074, 3079, 3080, 3086, 3089, 3102, 3108, 3116, 3123, 3129, 3542
Zero-point energy: 324.9 kcal/mol
Entropy at 298.15 K (vibrations below 60 cm^-1 counted as 60): 654.5 J/(mol K)
Rotational constants (GHz): 0.310, 0.194, 0.162